Computed positions (Å), relaxed molecules. Atoms in the order of the SMILES, hydrogens last

## C=C(CC#N)CO/C=C\NC(C)=O

atom x y z
C1 -1.17 1.57 3.49
C2 -0.88 1.20 2.24
C3 -0.86 2.20 1.11
C4 0.30 2.02 0.24
N5 1.21 1.84 -0.46
C6 -0.58 -0.22 1.88
O7 -1.17 -0.49 0.62
C8 -0.99 -1.80 0.21
C9 -0.24 -2.09 -0.85
N10 0.47 -1.15 -1.58
C11 1.22 -1.49 -2.67
C12 1.93 -0.34 -3.34
O13 1.28 -2.64 -3.08
H14 -1.24 0.85 4.28
H15 -1.33 2.61 3.74
H16 -0.87 3.22 1.49
H17 -1.74 2.06 0.48
H18 0.50 -0.37 1.81
H19 -0.97 -0.90 2.65
H20 -1.51 -2.56 0.78
H21 -0.15 -3.10 -1.21
H22 0.49 -0.20 -1.25
H23 2.06 0.50 -2.67
H24 2.89 -0.69 -3.70
H25 1.34 -0.03 -4.20

Bonds of each atom but hydrogen, with their lengths:
C1: C2 1.34, H14 1.07, H15 1.08
C2: C1 1.34, C3 1.51, C6 1.50
C3: C2 1.51, C4 1.46, H16 1.09, H17 1.09
C4: C3 1.46, N5 1.16
N5: C4 1.16
C6: C2 1.50, O7 1.42, H18 1.09, H19 1.10
O7: C6 1.42, C8 1.38
C8: O7 1.38, C9 1.33, H20 1.08
C9: C8 1.33, N10 1.39, H21 1.08
N10: C9 1.39, C11 1.37, H22 1.01
C11: N10 1.37, C12 1.51, O13 1.22
C12: C11 1.51, H23 1.08, H24 1.08, H25 1.09
O13: C11 1.22

Angles: C1–C2–C3 121°, C1–C2–C6 122°, C3–C2–C6 117°, C2–C3–C4 112°, C3–C4–N5 178°, C2–C6–O7 108°, C6–O7–C8 113°, O7–C8–C9 121°, C8–C9–N10 124°, C9–N10–C11 122°, N10–C11–C12 115°, N10–C11–O13 122°, C12–C11–O13 123°

C8=C9 Z: O7 and N10 on the same side

## C=CCO[SiH2]c1ccc(OC)cc1

atom x y z
C1 1.03 1.81 4.41
C2 0.08 0.96 4.03
C3 0.24 -0.06 2.95
O4 1.54 -0.01 2.39
Si5 1.93 -0.89 1.06
C6 0.82 -0.47 -0.36
C7 0.16 -1.46 -1.09
C8 -0.66 -1.16 -2.18
C9 -0.84 0.17 -2.54
O10 -1.62 0.58 -3.58
C11 -2.26 -0.42 -4.34
C12 -0.20 1.19 -1.82
C13 0.61 0.87 -0.76
H14 0.85 2.53 5.19
H15 2.00 1.80 3.94
H16 -0.89 0.98 4.51
H17 -0.52 0.11 2.18
H18 0.05 -1.06 3.37
H19 3.33 -0.55 0.80
H20 1.78 -2.34 1.32
H21 0.29 -2.50 -0.81
H22 -1.15 -1.96 -2.71
H23 -1.54 -1.10 -4.79
H24 -2.96 -0.99 -3.72
H25 -2.81 0.10 -5.11
H26 -0.36 2.21 -2.13
H27 1.09 1.67 -0.21

Bonds of each atom but hydrogen, with their lengths:
C1: C2 1.33, H14 1.08, H15 1.08
C2: C1 1.33, C3 1.49, H16 1.08
C3: C2 1.49, O4 1.42, H17 1.10, H18 1.10
O4: C3 1.42, Si5 1.64
Si5: O4 1.64, C6 1.85, H19 1.46, H20 1.48
C6: Si5 1.85, C7 1.40, C13 1.41
C7: C6 1.40, C8 1.40, H21 1.08
C8: C7 1.40, C9 1.39, H22 1.08
C9: C8 1.39, O10 1.36, C12 1.40
O10: C9 1.36, C11 1.41
C11: O10 1.41, H23 1.09, H24 1.10, H25 1.08
C12: C9 1.40, C13 1.37, H26 1.08
C13: C6 1.41, C12 1.37, H27 1.08

Angles: C1–C2–C3 124°, C2–C3–O4 111°, C3–O4–Si5 121°, O4–Si5–C6 111°, Si5–C6–C7 122°, Si5–C6–C13 121°, C7–C6–C13 117°, C6–C7–C8 122°, C7–C8–C9 119°, C8–C9–O10 124°, C8–C9–C12 120°, O10–C9–C12 116°, C9–O10–C11 117°, C9–C12–C13 120°, C6–C13–C12 122°

## C=CO[C@@H](/C=C/SC)CC(=O)O

atom x y z
C1 -0.38 -0.74 -2.40
C2 -0.51 0.49 -1.92
O3 -0.70 0.87 -0.63
C4 -0.93 -0.15 0.33
C5 0.33 -0.83 0.79
C6 1.55 -0.38 0.50
S7 3.00 -1.08 1.17
C8 4.16 -0.70 -0.16
C9 -1.64 0.53 1.48
C10 -3.02 0.99 1.08
O11 -3.74 0.43 0.30
O12 -3.38 2.11 1.74
H13 -0.26 -0.86 -3.47
H14 -0.38 -1.62 -1.79
H15 -0.47 1.37 -2.56
H16 -1.62 -0.89 -0.11
H17 0.19 -1.70 1.42
H18 1.68 0.48 -0.14
H19 4.16 0.37 -0.36
H20 3.91 -1.25 -1.06
H21 5.14 -0.99 0.19
H22 -1.05 1.37 1.84
H23 -1.76 -0.17 2.31
H24 -4.28 2.32 1.45

Bonds of each atom but hydrogen, with their lengths:
C1: C2 1.33, H13 1.08, H14 1.07
C2: C1 1.33, O3 1.36, H15 1.09
O3: C2 1.36, C4 1.42
C4: O3 1.42, C5 1.50, C9 1.51, H16 1.10
C5: C4 1.50, C6 1.33, H17 1.08
C6: C5 1.33, S7 1.74, H18 1.08
S7: C6 1.74, C8 1.81
C8: S7 1.81, H19 1.09, H20 1.08, H21 1.08
C9: C4 1.51, C10 1.51, H22 1.09, H23 1.09
C10: C9 1.51, O11 1.20, O12 1.35
O11: C10 1.20
O12: C10 1.35, H24 0.97

Angles: C1–C2–O3 128°, C2–O3–C4 118°, O3–C4–C5 113°, O3–C4–C9 105°, C5–C4–C9 111°, C4–C5–C6 123°, C5–C6–S7 123°, C6–S7–C8 100°, C4–C9–C10 111°, C9–C10–O11 125°, C9–C10–O12 112°, O11–C10–O12 123°

C4 [C@@H]: H16, C5, C9 clockwise seen from O3
C5=C6 E: C4 and S7 on opposite sides

## COCC(O)(O)c1cccs1

atom x y z
C1 -1.54 2.53 1.53
O2 -0.23 2.35 1.01
C3 0.17 1.00 0.91
C4 -0.16 0.43 -0.47
O5 -1.56 0.24 -0.50
O6 0.25 1.34 -1.45
C7 0.56 -0.87 -0.71
C8 0.16 -2.12 -0.32
C9 1.12 -3.11 -0.64
C10 2.22 -2.59 -1.26
S11 2.10 -0.90 -1.47
H12 -1.68 3.61 1.63
H13 -1.62 2.07 2.52
H14 -2.29 2.11 0.87
H15 1.25 0.97 1.04
H16 -0.30 0.38 1.68
H17 -1.78 -0.06 -1.39
H18 0.06 2.21 -1.09
H19 -0.78 -2.30 0.17
H20 0.99 -4.16 -0.42
H21 3.09 -3.12 -1.62

Bonds of each atom but hydrogen, with their lengths:
C1: O2 1.42, H12 1.09, H13 1.09, H14 1.08
O2: C1 1.42, C3 1.41
C3: O2 1.41, C4 1.53, H15 1.09, H16 1.09
C4: C3 1.53, O5 1.41, O6 1.40, C7 1.51
O5: C4 1.41, H17 0.96
O6: C4 1.40, H18 0.96
C7: C4 1.51, C8 1.37, S11 1.72
C8: C7 1.37, C9 1.42, H19 1.08
C9: C8 1.42, C10 1.37, H20 1.08
C10: C9 1.37, S11 1.71, H21 1.08
S11: C7 1.72, C10 1.71

Angles: C1–O2–C3 114°, O2–C3–C4 111°, C3–C4–O5 106°, C3–C4–O6 109°, C3–C4–C7 111°, O5–C4–O6 111°, O5–C4–C7 111°, O6–C4–C7 108°, C4–C7–C8 127°, C4–C7–S11 121°, C8–C7–S11 112°, C7–C8–C9 112°, C8–C9–C10 112°, C9–C10–S11 112°, C7–S11–C10 91°

## O=C(CCCl)C(=O)Cc1ccc(F)cc1

atom x y z
O1 -2.14 1.64 -0.04
C2 -1.91 0.66 -0.71
C3 -1.83 0.68 -2.22
C4 -0.53 0.08 -2.74
Cl5 0.87 0.95 -2.05
C6 -1.77 -0.70 -0.02
O7 -2.02 -1.71 -0.65
C8 -1.31 -0.68 1.42
C9 0.17 -0.37 1.42
C10 0.63 0.91 1.68
C11 1.98 1.21 1.62
C12 2.86 0.20 1.28
F13 4.18 0.48 1.21
C14 2.44 -1.09 1.00
C15 1.08 -1.36 1.07
H16 -1.95 1.71 -2.54
H17 -2.65 0.07 -2.61
H18 -0.47 0.18 -3.82
H19 -0.43 -0.96 -2.46
H20 -1.51 -1.66 1.85
H21 -1.86 0.08 1.96
H22 -0.08 1.70 1.93
H23 2.36 2.20 1.82
H24 3.16 -1.85 0.74
H25 0.73 -2.36 0.85

Bonds of each atom but hydrogen, with their lengths:
O1: C2 1.21
C2: O1 1.21, C3 1.51, C6 1.53
C3: C2 1.51, C4 1.52, H16 1.09, H17 1.09
C4: C3 1.52, Cl5 1.79, H18 1.09, H19 1.08
Cl5: C4 1.79
C6: C2 1.53, O7 1.22, C8 1.51
O7: C6 1.22
C8: C6 1.51, C9 1.51, H20 1.09, H21 1.08
C9: C8 1.51, C10 1.38, C15 1.39
C10: C9 1.38, C11 1.38, H22 1.09
C11: C10 1.38, C12 1.38, H23 1.08
C12: C11 1.38, F13 1.35, C14 1.39
F13: C12 1.35
C14: C12 1.39, C15 1.39, H24 1.08
C15: C9 1.39, C14 1.39, H25 1.08

Angles: O1–C2–C3 124°, O1–C2–C6 119°, C3–C2–C6 117°, C2–C3–C4 112°, C3–C4–Cl5 110°, C2–C6–O7 119°, C2–C6–C8 116°, O7–C6–C8 125°, C6–C8–C9 107°, C8–C9–C10 121°, C8–C9–C15 120°, C10–C9–C15 119°, C9–C10–C11 121°, C10–C11–C12 118°, C11–C12–F13 119°, C11–C12–C14 122°, F13–C12–C14 119°, C12–C14–C15 118°, C9–C15–C14 121°

## COc1ccc(C[C@@H](Cl)CCO)cc1

atom x y z
C1 4.54 -0.34 -1.28
O2 3.33 -0.83 -1.83
C3 2.25 -0.86 -1.01
C4 1.08 -1.39 -1.57
C5 -0.07 -1.47 -0.81
C6 -0.10 -1.03 0.52
C7 -1.37 -1.10 1.32
C8 -2.43 -0.13 0.80
Cl9 -3.97 -0.44 1.68
C10 -2.04 1.32 0.95
C11 -2.97 2.27 0.21
O12 -3.01 2.00 -1.18
C13 1.07 -0.51 1.05
C14 2.24 -0.42 0.30
H15 5.28 -0.42 -2.06
H16 4.44 0.71 -0.98
H17 4.85 -0.93 -0.42
H18 1.11 -1.73 -2.60
H19 -0.97 -1.89 -1.26
H20 -1.17 -0.88 2.37
H21 -1.78 -2.11 1.28
H22 -2.65 -0.35 -0.25
H23 -2.00 1.59 2.01
H24 -1.03 1.44 0.55
H25 -4.00 2.14 0.56
H26 -2.68 3.30 0.40
H27 -2.15 2.21 -1.55
H28 1.07 -0.16 2.08
H29 3.13 -0.01 0.76

Bonds of each atom but hydrogen, with their lengths:
C1: O2 1.42, H15 1.08, H16 1.10, H17 1.09
O2: C1 1.42, C3 1.36
C3: O2 1.36, C4 1.40, C14 1.38
C4: C3 1.40, C5 1.38, H18 1.09
C5: C4 1.38, C6 1.40, H19 1.09
C6: C5 1.40, C7 1.50, C13 1.39
C7: C6 1.50, C8 1.53, H20 1.09, H21 1.09
C8: C7 1.53, Cl9 1.80, C10 1.51, H22 1.10
Cl9: C8 1.80
C10: C8 1.51, C11 1.52, H23 1.09, H24 1.09
C11: C10 1.52, O12 1.42, H25 1.10, H26 1.09
O12: C11 1.42, H27 0.96
C13: C6 1.39, C14 1.39, H28 1.09
C14: C3 1.38, C13 1.39, H29 1.08

Angles: C1–O2–C3 117°, O2–C3–C4 116°, O2–C3–C14 125°, C4–C3–C14 120°, C3–C4–C5 120°, C4–C5–C6 121°, C5–C6–C7 121°, C5–C6–C13 118°, C7–C6–C13 122°, C6–C7–C8 112°, C7–C8–Cl9 109°, C7–C8–C10 113°, Cl9–C8–C10 110°, C8–C10–C11 113°, C10–C11–O12 112°, C6–C13–C14 122°, C3–C14–C13 120°

C8 [C@@H]: H22, Cl9, C10 clockwise seen from C7